Geometry, computed (gas phase, Å, at the energy minimum)

14
C4H7FOSi
H 1.861 -1.135 -2.048
H 0.110 1.616 1.853
H 1.093 2.027 -0.273
O 1.006 -1.749 -0.318
H -0.522 -1.529 2.292
C 0.317 0.300 -1.338
Si -1.234 -0.516 1.498
H -2.343 0.021 2.314
C 0.448 1.167 -0.125
C -0.116 0.909 1.060
C 1.143 -0.973 -1.227
H -1.796 -1.128 0.279
H -0.720 0.002 -1.509
F 0.753 0.989 -2.457
SMILES: O=C[C@H](F)/C=C\[SiH3]

18
C8H7FOS
H 2.510 -1.345 0.773
S 1.022 1.926 0.645
C -3.426 -0.709 -0.667
H 0.203 -1.581 -0.391
C 2.267 -0.295 0.848
C 3.106 0.681 1.446
C 2.556 1.929 1.406
H -1.293 1.073 -0.750
C -2.142 -0.805 -1.473
C 1.094 0.226 0.362
C 0.039 -0.514 -0.303
C -1.080 0.012 -0.811
F -1.778 -2.137 -1.536
H -3.616 -1.569 -0.002
O -4.158 0.244 -0.728
H 4.069 0.469 1.885
H 2.967 2.850 1.783
H -2.339 -0.456 -2.488
SMILES: O=C[C@H](F)/C=C/c1cccs1

16
C4H7BO4
O -1.394 2.534 -0.817
H 2.045 -0.792 1.410
H 1.709 -2.428 -1.483
C -0.883 0.353 0.480
O 0.769 -2.221 -1.382
H -2.530 3.168 1.178
C -0.001 -0.189 -0.366
O -2.185 2.293 1.369
O 3.020 -1.733 -0.086
H -0.939 2.096 -1.536
B -1.501 1.777 0.314
H -1.178 -0.233 1.346
C 0.650 -1.530 -0.173
H 0.342 0.337 -1.253
C 2.018 -1.329 0.451
H 0.058 -2.105 0.550
SMILES: O=C[C@H](O)/C=C/B(O)O

16
C4H7BO4
C -0.631 -0.126 0.994
H -0.318 1.556 -1.198
C -1.308 -0.255 -0.345
O 1.546 -0.304 -1.152
O 3.132 -0.506 0.544
H 2.336 -0.453 -1.677
C -1.301 1.100 -1.028
B 1.827 -0.322 0.184
O -2.331 1.639 -1.357
O -2.626 -0.707 -0.189
H 0.977 -0.007 2.270
H -3.188 -0.028 -0.588
H -1.337 0.000 1.809
C 0.690 -0.130 1.230
H 3.271 -0.524 1.491
H -0.740 -0.931 -0.988
SMILES: O=C[C@H](O)/C=C\B(O)O